Bond strengths (calculated, gas phase, 298.15 K, machine-learned potential, ±0.6 kcal/mol)

C#Cc1nc2ccc(C(=O)OC)cc2[nH]1:

bond  radicals formed                         bond dissociation enthalpy (kcal/mol)
C-O   C#Cc1nc2ccc(C([O])=O)cc2[nH]1 + [CH3]   87.4
C-H   C#Cc1nc2ccc(C(=O)O[CH2])cc2[nH]1 + [H]  99.2
C-O   C#Cc1nc2ccc([C]=O)cc2[nH]1 + C[O]       100.4
N-H   C#CC1=Nc2ccc(C(=O)OC)cc2[N]1 + [H]      100.6
C-C   C#Cc1nc2cc[c]cc2[nH]1 + CO[C]=O         108.8
C-H   C#Cc1nc2c[c]c(C(=O)OC)cc2[nH]1 + [H]    114.1
C-H   C#Cc1nc2ccc(C(=O)OC)[c]c2[nH]1 + [H]    114.8
C-H   C#Cc1nc2[c]cc(C(=O)OC)cc2[nH]1 + [H]    115.0
C-H   [C]#Cc1nc2ccc(C(=O)OC)cc2[nH]1 + [H]    130.9
C-C   [C]#C + COC(=O)c1ccc2n[c][nH]c2c1       141.8

N#CC=Cc1ccc(F)cc1:

bond  radicals formed            bond dissociation enthalpy (kcal/mol)
C-H   N#C[C]=Cc1ccc(F)cc1 + [H]  106.4
C-H   N#CC=[C]c1ccc(F)cc1 + [H]  106.5
C-H   N#CC=Cc1[c]cc(F)cc1 + [H]  113.6
C-H   N#CC=Cc1c[c]c(F)cc1 + [H]  115.8
C-C   [CH]=CC#N + Fc1cc[c]cc1    120.3
C-F   N#CC=Cc1cc[c]cc1 + [F]     126.6
C-C   [C]#N + [CH]=Cc1ccc(F)cc1  132.4

CS(=O)C1NC(=O)C1c1ccc(Cl)cc1:

bond  radicals formed                         bond dissociation enthalpy (kcal/mol)
C-S   C[S]=O + O=C1N[CH]C1c1ccc(Cl)cc1        52.5
C-S   [CH3] + O=[S]C1NC(=O)C1c1ccc(Cl)cc1     56.4
C-H   CS(=O)C1NC(=O)[C]1c1ccc(Cl)cc1 + [H]    85.2
C-H   CS(=O)[C]1NC(=O)C1c1ccc(Cl)cc1 + [H]    96.1
C-Cl  CS(=O)C1NC(=O)C1c1cc[c]cc1 + [Cl]       97.2
C-H   [CH2]S(=O)C1NC(=O)C1c1ccc(Cl)cc1 + [H]  101.0
C-C   CS(=O)C1[CH]C(=O)N1 + Clc1cc[c]cc1      104.2
N-H   CS(=O)C1[N]C(=O)C1c1ccc(Cl)cc1 + [H]    107.4
C-H   CS(=O)C1NC(=O)C1c1[c]cc(Cl)cc1 + [H]    112.7
C-H   CS(=O)C1NC(=O)C1c1c[c]c(Cl)cc1 + [H]    115.0